Calculated bond dissociation enthalpy by substituent (isolated molecules, 298.15 K, from a machine-learned potential, ±0.02 eV)

substituent	molecule	product	bond dissociation enthalpy (eV)
dimethylamino	COc1cncc(N(C)C)c1	COc1cn[c]c(N(C)C)c1 + [H]	4.550
tert-butyl	COc1cncc(C(C)(C)C)c1	COc1cn[c]c(C(C)(C)C)c1 + [H]	4.595
carbamoyl	COc1cncc(C(N)=O)c1	COc1cn[c]c(C(N)=O)c1 + [H]	4.598
methoxy	COc1cncc(OC)c1	COc1[c]ncc(OC)c1 + [H]	4.623
cyclopropyl	COc1cncc(C2CC2)c1	COc1cn[c]c(C2CC2)c1 + [H]	4.628
hydroxy	COc1cncc(O)c1	COc1cn[c]c(O)c1 + [H]	4.639
amino	COc1cncc(N)c1	COc1cn[c]c(N)c1 + [H]	4.640
isopropyl	COc1cncc(C(C)C)c1	COc1cn[c]c(C(C)C)c1 + [H]	4.643
acetamido	COc1cncc(NC(C)=O)c1	COc1cn[c]c(NC(C)=O)c1 + [H]	4.648
methylthio	COc1cncc(SC)c1	COc1cn[c]c(SC)c1 + [H]	4.648
vinyl	C=Cc1cncc(OC)c1	C=Cc1[c]ncc(OC)c1 + [H]	4.649
phenyl	COc1cncc(-c2ccccc2)c1	COc1cn[c]c(-c2ccccc2)c1 + [H]	4.654
ethyl	CCc1cncc(OC)c1	CCc1[c]ncc(OC)c1 + [H]	4.660
methyl	COc1cncc(C)c1	COc1cn[c]c(C)c1 + [H]	4.661
acetyl	COc1cncc(C(C)=O)c1	COc1cn[c]c(C(C)=O)c1 + [H]	4.666
mercapto	COc1cncc(S)c1	COc1cn[c]c(S)c1 + [H]	4.677
aminomethyl	COc1cncc(CN)c1	COc1cn[c]c(CN)c1 + [H]	4.680
H	3-methoxypyridine, COc1cccnc1	COc1cc[c]nc1 + [H]	4.685
benzyl	COc1cncc(Cc2ccccc2)c1	COc1cn[c]c(Cc2ccccc2)c1 + [H]	4.693
hydroxymethyl	COc1cncc(CO)c1	COc1cn[c]c(CO)c1 + [H]	4.701
formyl	COc1cncc(C=O)c1	COc1cn[c]c(C=O)c1 + [H]	4.717
fluoro	COc1cncc(F)c1	COc1cn[c]c(F)c1 + [H]	4.722
acetoxy	COc1cncc(OC(C)=O)c1	COc1cn[c]c(OC(C)=O)c1 + [H]	4.728
ethynyl	C#Cc1cncc(OC)c1	C#Cc1[c]ncc(OC)c1 + [H]	4.734
trifluoromethyl	COc1cncc(C(F)(F)F)c1	COc1cn[c]c(C(F)(F)F)c1 + [H]	4.735
chloro	COc1cncc(Cl)c1	COc1cn[c]c(Cl)c1 + [H]	4.745
bromo	COc1cncc(Br)c1	COc1cn[c]c(Br)c1 + [H]	4.746
methoxycarbonyl	COC(=O)c1cncc(OC)c1	COC(=O)c1[c]ncc(OC)c1 + [H]	4.747
methylsulfonyl	COc1cncc(S(C)(=O)=O)c1	COc1cn[c]c(S(C)(=O)=O)c1 + [H]	4.753
carboxy	COc1cncc(C(=O)O)c1	COc1cn[c]c(C(=O)O)c1 + [H]	4.753
cyano	COc1cncc(C#N)c1	COc1cn[c]c(C#N)c1 + [H]	4.761
nitro	COc1cncc([N+](=O)[O-])c1	COc1cn[c]c([N+](=O)[O-])c1 + [H]	4.794

substituent	molecule	product	bond dissociation enthalpy (eV)
dimethylamino	C=Cc1ccc(N(C)C)[nH]1	C=CC1=CC=C(N(C)C)[N]1 + [H]	3.200
amino	C=Cc1ccc(N)[nH]1	C=CC1=CC=C(N)[N]1 + [H]	3.261
hydroxy	C=Cc1ccc(O)[nH]1	C=CC1=CC=C(O)[N]1 + [H]	3.288
methoxy	C=Cc1ccc(OC)[nH]1	C=CC1=CC=C(OC)[N]1 + [H]	3.314
fluoro	C=Cc1ccc(F)[nH]1	C=CC1=CC=C(F)[N]1 + [H]	3.467
acetamido	C=Cc1ccc(NC(C)=O)[nH]1	C=CC1=CC=C(NC(C)=O)[N]1 + [H]	3.538
mercapto	C=Cc1ccc(S)[nH]1	C=CC1=CC=C(S)[N]1 + [H]	3.599
methylthio	C=Cc1ccc(SC)[nH]1	C=CC1=CC=C(SC)[N]1 + [H]	3.622
acetoxy	C=Cc1ccc(OC(C)=O)[nH]1	C=CC1=CC=C(OC(C)=O)[N]1 + [H]	3.626
cyclopropyl	C=Cc1ccc(C2CC2)[nH]1	C=CC1=CC=C(C2CC2)[N]1 + [H]	3.628
phenyl	C=Cc1ccc(-c2ccccc2)[nH]1	C=CC1=CC=C(c2ccccc2)[N]1 + [H]	3.636
chloro	C=Cc1ccc(Cl)[nH]1	C=CC1=CC=C(Cl)[N]1 + [H]	3.644
bromo	C=Cc1ccc(Br)[nH]1	C=CC1=CC=C(Br)[N]1 + [H]	3.672
vinyl	C=Cc1ccc(C=C)[nH]1	C=CC1=CC=C(C=C)[N]1 + [H]	3.691
tert-butyl	C=Cc1ccc(C(C)(C)C)[nH]1	C=CC1=CC=C(C(C)(C)C)[N]1 + [H]	3.730
isopropyl	C=Cc1ccc(C(C)C)[nH]1	C=CC1=CC=C(C(C)C)[N]1 + [H]	3.731
ethyl	C=Cc1ccc(CC)[nH]1	C=CC1=CC=C(CC)[N]1 + [H]	3.737
benzyl	C=Cc1ccc(Cc2ccccc2)[nH]1	C=CC1=CC=C(Cc2ccccc2)[N]1 + [H]	3.767
hydroxymethyl	C=Cc1ccc(CO)[nH]1	C=CC1=CC=C(CO)[N]1 + [H]	3.816
ethynyl	C#Cc1ccc(C=C)[nH]1	C#CC1=CC=C(C=C)[N]1 + [H]	3.822
aminomethyl	C=Cc1ccc(CN)[nH]1	C=CC1=CC=C(CN)[N]1 + [H]	3.836
H	C=Cc1ccc[nH]1	C=CC1=CC=C[N]1 + [H]	3.856
carbamoyl	C=Cc1ccc(C(N)=O)[nH]1	C=CC1=CC=C(C(N)=O)[N]1 + [H]	3.870
trifluoromethyl	C=Cc1ccc(C(F)(F)F)[nH]1	C=CC1=CC=C(C(F)(F)F)[N]1 + [H]	3.888
cyano	C=Cc1ccc(C#N)[nH]1	C=CC1=CC=C(C#N)[N]1 + [H]	3.913
methylsulfonyl	C=Cc1ccc(S(C)(=O)=O)[nH]1	C=CC1=CC=C(S(C)(=O)=O)[N]1 + [H]	3.956
acetyl	C=Cc1ccc(C(C)=O)[nH]1	C=CC1=CC=C(C(C)=O)[N]1 + [H]	4.003
nitro	C=Cc1ccc([N+](=O)[O-])[nH]1	C=CC1=CC=C([N+](=O)[O-])[N]1 + [H]	4.006
formyl	C=Cc1ccc(C=O)[nH]1	C=CC1=CC=C(C=O)[N]1 + [H]	4.029
methoxycarbonyl	C=Cc1ccc(C(=O)OC)[nH]1	C=CC1=CC=C(C(=O)OC)[N]1 + [H]	4.080
carboxy	C=Cc1ccc(C(=O)O)[nH]1	C=CC1=CC=C(C(=O)O)[N]1 + [H]	4.093

substituent	molecule	product	bond dissociation enthalpy (eV)
bromo	CCCCCCCBr	[CH2]CCCC + [CH2]CBr	3.780
methylthio	CCCCCCCSC	[CH2]CCCC + [CH2]CSC	3.788
tert-butyl	CCCCCCCC(C)(C)C	[CH2]CCCC + [CH2]CC(C)(C)C	3.800
dimethylamino	CCCCCCCN(C)C	[CH2]CCCC + [CH2]CN(C)C	3.811
mercapto	CCCCCCCS	[CH2]CCCC + [CH2]CS	3.814
aminomethyl	CCCCCCCCN	[CH2]CCCC + [CH2]CCN	3.816
ethyl	CCCCCCCCC	[CH2]CCC + [CH2]CCCC	3.820
methyl	CCCCCCCC	[CH2]CC + [CH2]CCCC	3.822
hydroxymethyl	CCCCCCCCO	[CH2]CCCC + [CH2]CCO	3.822
cyclopropyl	CCCCCCCC1CC1	[CH2]CCCC + [CH2]CC1CC1	3.831
H	CCCCCCC	[CH2]C + [CH2]CCCC	3.833
acetyl	CCCCCCCC(C)=O	[CH2]CCCC + [CH2]CC(C)=O	3.834
methylsulfonyl	CCCCCCCS(C)(=O)=O	[CH2]CCCC + [CH2]CS(C)(=O)=O	3.836
vinyl	C=CCCCCCCC	[CH2]CC=C + [CH2]CCCC	3.837
carbamoyl	CCCCCCCC(N)=O	[CH2]CCCC + [CH2]CC(N)=O	3.840
benzyl	CCCCCCCCc1ccccc1	[CH2]CCCC + [CH2]CCc1ccccc1	3.841
isopropyl	CCCCCCCC(C)C	[CH2]CCCC + [CH2]CC(C)C	3.843
carboxy	CCCCCCCC(=O)O	[CH2]CCCC + [CH2]CC(=O)O	3.844
formyl	CCCCCCCC=O	[CH2]CCCC + [CH2]CC=O	3.853
hydroxy	CCCCCCCO	[CH2]CCCC + [CH2]CO	3.856
amino	CCCCCCCN	[CH2]CCCC + [CH2]CN	3.859
chloro	CCCCCCCCl	[CH2]CCCC + [CH2]CCl	3.859
methoxy	CCCCCCCOC	[CH2]CCCC + [CH2]COC	3.865
methoxycarbonyl	CCCCCCCC(=O)OC	[CH2]CCCC + [CH2]CC(=O)OC	3.872
ethynyl	C#CCCCCCCC	C#CC[CH2] + [CH2]CCCC	3.876
phenyl	CCCCCCCc1ccccc1	[CH2]CCCC + [CH2]Cc1ccccc1	3.881
trifluoromethyl	CCCCCCCC(F)(F)F	[CH2]CCCC + [CH2]CC(F)(F)F	3.883
acetoxy	CCCCCCCOC(C)=O	[CH2]CCCC + [CH2]COC(C)=O	3.884
acetamido	CCCCCCCNC(C)=O	[CH2]CCCC + [CH2]CNC(C)=O	3.887
fluoro	CCCCCCCF	[CH2]CCCC + [CH2]CF	3.892
cyano	CCCCCCCC#N	[CH2]CCCC + [CH2]CC#N	3.921
nitro	CCCCCCC[N+](=O)[O-]	[CH2]CCCC + [CH2]C[N+](=O)[O-]	3.934